Conformers, calculated (isolated molecules, atoms numbered as in the SMILES, hydrogens last, ±0.1 kcal/mol):

C#Cc1nsc([C@](C)(CC#N)CNC(=O)[C@H](N)CN)n1

| conformer | shape | energy above the lowest (kcal/mol) |
| --- | --- | --- |
| 1 | S5-C6-C7-C8 131°; C6-C7-C9-C10 66°; C6-C7-C12-N13 179°; C7-C12-N13-C14 -98°; C12-N13-C14-O15 1° | 0.00 |
| 2 | S5-C6-C7-C8 -173°; C6-C7-C9-C10 -177°; C6-C7-C12-N13 63°; C7-C12-N13-C14 -126°; C12-N13-C14-O15 11° | 0.45 |
| 3 | S5-C6-C7-C8 -4°; C6-C7-C9-C10 66°; C6-C7-C12-N13 -49°; C7-C12-N13-C14 -96°; C12-N13-C14-O15 -5°; hydrogen bond N13-H···N19 2.00 Å | 0.55 |
| 4 | S5-C6-C7-C8 -10°; C6-C7-C9-C10 -177°; C6-C7-C12-N13 -54°; C7-C12-N13-C14 -96°; C12-N13-C14-O15 4°; hydrogen bond N19-H···O15 2.19 Å | 2.01 |
| 5 | S5-C6-C7-C8 2°; C6-C7-C9-C10 65°; C6-C7-C12-N13 -179°; C7-C12-N13-C14 -99°; C12-N13-C14-O15 7°; hydrogen bond N19-H···O15 2.19 Å | 2.46 |

C#Cc1nsc([C@](C)(CC#N)CNC(=O)[C@@H](N)CN)n1

| conformer | shape | energy above the lowest (kcal/mol) |
| --- | --- | --- |
| 1 | S5-C6-C7-C8 -107°; C6-C7-C9-C10 -51°; C6-C7-C12-N13 70°; C7-C12-N13-C14 94°; C12-N13-C14-O15 2°; hydrogen bond N13-H···N17 2.11 Å | 0.00 |
| 2 | S5-C6-C7-C8 152°; C6-C7-C9-C10 -178°; C6-C7-C12-N13 -55°; C7-C12-N13-C14 -95°; C12-N13-C14-O15 -5°; hydrogen bond N13-H···N19 1.98 Å | 2.56 |
| 3 | S5-C6-C7-C8 112°; C6-C7-C9-C10 -174°; C6-C7-C12-N13 96°; C7-C12-N13-C14 -66°; C12-N13-C14-O15 -2°; hydrogen bond N13-H···N19 1.93 Å; hydrogen bond N17-H···O15 2.13 Å | 2.82 |
| 4 | S5-C6-C7-C8 -97°; C6-C7-C9-C10 -68°; C6-C7-C12-N13 176°; C7-C12-N13-C14 100°; C12-N13-C14-O15 -7°; hydrogen bond N19-H···O15 2.19 Å | 3.18 |
| 5 | S5-C6-C7-C8 150°; C6-C7-C9-C10 64°; C6-C7-C12-N13 63°; C7-C12-N13-C14 -96°; C12-N13-C14-O15 0°; hydrogen bond N13-H···N19 1.99 Å | 3.40 |

C=CCNC(=O)[C@H](N)C(=O)O

| conformer | shape | energy above the lowest (kcal/mol) |
| --- | --- | --- |
| 1 | C1-C2-C3-N4 4°; C2-C3-N4-C5 -103°; C3-N4-C5-O6 -4°; N4-C5-C7-N8 -3°; C5-C7-N8-H19 114°; hydrogen bond N4-H···N8 2.12 Å; hydrogen bond N8-H···O10 2.13 Å; hydrogen bond O11-H···O6 1.74 Å | 0.00 |
| 2 | C1-C2-C3-N4 -120°; C2-C3-N4-C5 -129°; C3-N4-C5-O6 -1°; N4-C5-C7-N8 -2°; C5-C7-N8-H19 116°; hydrogen bond N4-H···N8 2.12 Å; hydrogen bond N8-H···O10 2.14 Å; hydrogen bond O11-H···O6 1.74 Å | 0.16 |
| 3 | C1-C2-C3-N4 -4°; C2-C3-N4-C5 112°; C3-N4-C5-O6 1°; N4-C5-C7-N8 -1°; C5-C7-N8-H19 118°; hydrogen bond N4-H···N8 2.12 Å; hydrogen bond N8-H···O10 2.14 Å; hydrogen bond O11-H···O6 1.74 Å | 0.22 |
| 4 | C1-C2-C3-N4 115°; C2-C3-N4-C5 -86°; C3-N4-C5-O6 -5°; N4-C5-C7-N8 -3°; C5-C7-N8-H19 115°; hydrogen bond N4-H···N8 2.13 Å; hydrogen bond N8-H···O10 2.13 Å; hydrogen bond O11-H···O6 1.74 Å | 0.76 |
| 5 | C1-C2-C3-N4 -121°; C2-C3-N4-C5 -85°; C3-N4-C5-O6 1°; N4-C5-C7-N8 169°; C5-C7-N8-H19 7°; hydrogen bond N4-H···O10 2.08 Å; hydrogen bond N8-H···O6 2.06 Å; hydrogen bond O11-H···N8 1.86 Å | 0.95 |

C=C(C)/C=C/OCC(=C)CC#N

| conformer | shape | energy above the lowest (kcal/mol) |
| --- | --- | --- |
| 1 | C1-C2-C4-C5 -180°; C4-C5-O6-C7 -1°; C5-O6-C7-C8 -178°; O6-C7-C8-C9 -128°; C7-C8-C10-C11 177° | 0.00 |
| 2 | C1-C2-C4-C5 179°; C4-C5-O6-C7 0°; C5-O6-C7-C8 179°; O6-C7-C8-C9 125°; C7-C8-C10-C11 -58° | 0.42 |
| 3 | C1-C2-C4-C5 -179°; C4-C5-O6-C7 0°; C5-O6-C7-C8 -73°; O6-C7-C8-C9 140°; C7-C8-C10-C11 -58° | 0.93 |
| 4 | C1-C2-C4-C5 180°; C4-C5-O6-C7 4°; C5-O6-C7-C8 -80°; O6-C7-C8-C9 -11°; C7-C8-C10-C11 -67° | 1.27 |
| 5 | C1-C2-C4-C5 -180°; C4-C5-O6-C7 0°; C5-O6-C7-C8 -180°; O6-C7-C8-C9 3°; C7-C8-C10-C11 -57° | 1.31 |